Effects of one substituent (calculated, isolated molecules, 298.15 K, ±2 kJ/mol)

Bond dissociation enthalpy

| substituent | molecule | product | bond dissociation enthalpy (kJ/mol) |
| --- | --- | --- | --- |
| vinyl | C=CC1CCN(CN)C1 | C=CC1[CH]CN(CN)C1 + [H] | 409 |
| carboxy | NCN1CCC(C(=O)O)C1 | NCN1C[CH]C(C(=O)O)C1 + [H] | 410 |
| fluoro | NCN1CCC(F)C1 | NCN1C[CH]C(F)C1 + [H] | 414 |
| trifluoromethyl | NCN1CCC(C(F)(F)F)C1 | NCN1C[CH]C(C(F)(F)F)C1 + [H] | 414 |
| nitro | NCN1CCC([N+](=O)[O-])C1 | NCN1C[CH]C([N+](=O)[O-])C1 + [H] | 416 |

| substituent | molecule | product | bond dissociation enthalpy (kJ/mol) |
| --- | --- | --- | --- |
| amino | CN(C)CCCCCN | [CH2]N(C)C + [CH2]CCCN | 337 |
| isopropyl | CC(C)CCCCCN(C)C | [CH2]CCCC(C)C + [CH2]N(C)C | 337 |
| bromo | CN(C)CCCCCBr | [CH2]N(C)C + [CH2]CCCBr | 338 |
| nitro | CN(C)CCCCC[N+](=O)[O-] | [CH2]N(C)C + [CH2]CCC[N+](=O)[O-] | 340 |
| carbamoyl | CN(C)CCCCCC(N)=O | [CH2]N(C)C + [CH2]CCCC(N)=O | 349 |

Proton affinity

| substituent | molecule | product | proton affinity (kJ/mol) |
| --- | --- | --- | --- |
| carboxy | CS(=O)(=O)c1cc(C(=O)O)n[nH]1 | CS(=O)(=O)c1cc(C(=O)O)[nH+][nH]1 | 850 |
| carbamoyl | CS(=O)(=O)c1cc(C(N)=O)n[nH]1 | CS(=O)(=O)c1cc(C(N)=O)[nH+][nH]1 | 852 |
| methoxy | COc1cc(S(C)(=O)=O)[nH]n1 | COc1cc(S(C)(=O)=O)[nH][nH+]1 | 878 |
| ethyl | CCc1cc(S(C)(=O)=O)[nH]n1 | CCc1cc(S(C)(=O)=O)[nH][nH+]1 | 883 |
| dimethylamino | CN(C)c1cc(S(C)(=O)=O)[nH]n1 | CN(C)c1cc(S(C)(=O)=O)[nH][nH+]1 | 912 |